Electron affinities of radicals (calculated, gas phase, 298.15 K, ±0.8 kcal/mol)

radical                                  anion                                     electron affinity (kcal/mol)
C=COB(O)c1ncc(N[NH])cc1C#Cc1[nH]nnc1CCO  C=COB(O)c1ncc(N[NH-])cc1C#Cc1[nH]nnc1CCO  39.2
C=COB(O)c1ncc([N]N)cc1C#Cc1[nH]nnc1CCO   C=COB(O)c1ncc([N-]N)cc1C#Cc1[nH]nnc1CCO   55.2
C=COB(O)c1ncc(NN)cc1C#CC1=C(CCO)N=N[N]1  C=COB(O)c1ncc(NN)cc1C#Cc1[n-]nnc1CCO      85.4
C=COB([O])c1ncc(NN)cc1C#Cc1[nH]nnc1CCO   C=COB([O-])c1ncc(NN)cc1C#Cc1[nH]nnc1CCO   99.2